Computed positions (Å) and forces (eV/Å, ±0.009), distorted molecules. Atoms in the order of the SMILES, hydrogens last

# C#CCSSCC(C)(C)C

Energy above the relaxed shape: 0.339 eV

Positions:
C1 -0.250 -3.789 -0.397
C2 -1.329 -3.266 -0.373
C3 -2.599 -2.560 -0.418
S4 -2.534 -0.864 0.205
S5 -1.521 0.117 -1.183
C6 0.263 -0.011 -0.659
C7 0.706 1.194 0.175
C8 -0.075 1.423 1.429
C9 2.216 0.927 0.524
C10 0.657 2.471 -0.703
H11 0.676 -4.275 -0.447
H12 -3.268 -3.103 0.276
H13 -3.071 -2.586 -1.352
H14 0.334 -0.929 -0.060
H15 0.840 -0.096 -1.589
H16 -1.113 1.604 1.229
H17 -0.048 0.516 2.077
H18 0.347 2.199 2.002
H19 2.624 1.799 1.079
H20 2.823 0.770 -0.388
H21 2.295 0.048 1.117
H22 1.242 2.394 -1.565
H23 -0.375 2.713 -0.958
H24 1.052 3.350 -0.104

Forces:
C1 0.002 -0.082 -0.009
C2 -0.293 0.525 -0.480
C3 0.101 -0.867 2.017
S4 -0.438 -0.228 0.743
S5 0.912 0.278 -0.713
C6 -0.890 0.062 0.518
C7 1.847 0.494 -1.288
C8 -0.261 -2.183 0.478
C9 -0.499 1.221 -0.695
C10 -0.635 0.917 2.515
H11 0.522 -0.270 0.054
H12 0.057 0.447 -0.163
H13 -0.384 0.028 -1.492
H14 0.054 0.129 -0.372
H15 -0.098 -0.022 0.282
H16 -0.525 0.337 -0.125
H17 0.000 0.449 -0.399
H18 0.408 1.140 0.553
H19 -0.173 -0.588 -0.299
H20 -0.358 0.187 0.393
H21 0.142 -0.722 0.661
H22 0.871 -0.255 -1.421
H23 0.047 -0.031 -0.134
H24 -0.405 -0.966 -0.624

# Nc1ccc(CO/C=C/Cl)cc1

Energy above the relaxed shape: 4.010 eV

Positions:
N1 2.798 -2.924 1.200
C2 1.974 -1.838 0.871
C3 0.830 -1.624 1.720
C4 -0.080 -0.532 1.258
C5 0.147 0.145 0.108
C6 -0.769 1.058 -0.258
O7 -1.822 0.587 -0.991
C8 -2.799 1.317 -1.572
C9 -2.842 2.724 -1.369
Cl10 -4.122 3.635 -2.084
C11 1.184 -0.140 -0.502
C12 2.218 -1.104 -0.335
H13 2.874 -3.197 2.199
H14 3.723 -2.897 0.854
H15 0.552 -2.276 2.573
H16 -0.850 -0.358 1.887
H17 -1.224 1.547 0.532
H18 -0.310 1.971 -0.947
H19 -3.412 0.904 -2.308
H20 -2.248 3.314 -0.869
H21 1.664 0.391 -1.501
H22 3.082 -1.284 -0.809

Forces:
N1 -0.220 -0.455 1.598
C2 -0.048 -1.179 0.599
C3 -1.192 2.645 -2.573
C4 3.871 -5.131 2.319
C5 -3.496 -1.521 5.107
C6 -2.178 8.199 -4.361
O7 -2.210 -3.279 -2.384
C8 2.519 5.572 2.396
C9 -3.385 -5.966 -3.248
Cl10 -0.188 -0.005 -0.259
C11 12.597 -1.092 -10.387
C12 -5.663 -0.089 6.140
H13 -0.555 0.521 -1.131
H14 0.783 0.182 -0.685
H15 0.504 0.676 -0.658
H16 -2.653 0.764 1.595
H17 -0.488 1.214 2.149
H18 -0.564 -1.970 1.607
H19 -0.802 -1.228 -0.563
H20 3.226 2.445 2.845
H21 -2.482 -0.249 2.145
H22 2.625 -0.053 -2.253

# C=CC[C@H]1C[C@@H]1/C=C/C

Energy above the relaxed shape: 0.159 eV

Positions:
C1 0.814 0.092 2.497
C2 1.807 -0.681 2.060
C3 2.042 -1.078 0.632
C4 1.134 -0.414 -0.367
C5 0.813 -1.121 -1.653
C6 -0.245 -0.961 -0.582
C7 -1.417 -0.089 -0.831
C8 -1.472 1.229 -0.629
C9 -2.669 2.076 -0.925
H10 0.072 0.501 1.824
H11 0.716 0.326 3.548
H12 2.517 -1.076 2.780
H13 1.932 -2.165 0.547
H14 3.085 -0.870 0.373
H15 1.240 0.660 -0.434
H16 0.697 -0.519 -2.542
H17 1.237 -2.102 -1.810
H18 -0.466 -1.866 -0.029
H19 -2.298 -0.589 -1.224
H20 -0.603 1.739 -0.227
H21 -3.016 2.589 -0.029
H22 -3.489 1.474 -1.313
H23 -2.410 2.923 -1.735

Forces:
C1 -0.043 0.032 0.004
C2 0.030 -0.021 -0.006
C3 -0.001 -0.013 -0.019
C4 0.025 0.014 0.031
C5 0.016 -0.012 -0.040
C6 -0.041 0.029 0.011
C7 0.008 -0.022 0.001
C8 0.004 0.098 -0.069
C9 0.550 1.584 -1.571
H10 0.016 -0.009 0.010
H11 0.002 -0.003 -0.005
H12 -0.003 0.002 -0.002
H13 0.005 0.013 0.001
H14 -0.016 -0.005 0.006
H15 -0.004 -0.007 -0.004
H16 -0.001 0.001 0.004
H17 -0.009 0.007 0.007
H18 -0.002 -0.014 0.009
H19 -0.007 0.001 -0.012
H20 -0.006 0.004 0.005
H21 0.024 0.091 -0.054
H22 0.025 0.060 -0.070
H23 -0.576 -1.836 1.763

# O=CN1C[C@H]1c1ccc(F)cc1

Energy above the relaxed shape: 1.540 eV

Positions:
O1 2.283 -3.280 1.666
C2 1.670 -2.208 1.753
N3 0.758 -1.810 0.874
C4 0.993 -2.059 -0.550
C5 1.108 -0.579 0.065
C6 0.040 0.464 -0.199
C7 -1.352 0.086 0.132
C8 -2.273 0.999 -0.067
C9 -1.957 2.193 -0.519
F10 -2.975 3.187 -0.850
C11 -0.630 2.595 -0.932
C12 0.325 1.624 -0.787
H13 1.847 -1.427 2.631
H14 1.948 -2.535 -0.895
H15 0.084 -2.272 -1.060
H16 2.102 -0.229 0.156
H17 -1.580 -0.885 0.562
H18 -3.290 0.935 0.194
H19 -0.380 3.533 -1.410
H20 1.350 1.868 -0.924

Forces:
O1 -0.927 1.803 0.489
C2 2.986 -1.248 2.694
N3 -0.667 1.936 -2.589
C4 1.135 1.750 1.021
C5 -2.152 -2.214 -0.849
C6 -2.260 -4.974 1.904
C7 4.984 -1.713 0.098
C8 -3.350 0.606 0.688
C9 1.891 6.657 -3.859
F10 1.755 -2.310 1.143
C11 -2.787 -0.450 0.203
C12 0.985 1.689 0.324
H13 -0.347 -1.569 -1.493
H14 -1.134 0.349 0.656
H15 -0.290 -0.121 -0.541
H16 0.906 0.203 0.188
H17 0.231 0.212 -0.076
H18 -1.191 -0.794 0.278
H19 -0.458 0.024 0.259
H20 0.692 0.163 -0.542

# COC/C=C/C=C/C(F)(F)F

Energy above the relaxed shape: 0.930 eV

Positions:
C1 3.429 -1.713 -0.415
O2 2.213 -1.125 -0.284
C3 1.390 -1.130 -1.398
C4 0.064 -0.499 -1.114
C5 -0.232 0.170 -0.029
C6 -1.569 0.793 0.256
C7 -1.926 1.346 1.414
C8 -3.231 2.007 1.565
F9 -3.001 3.298 1.951
F10 -3.959 1.928 0.556
F11 -3.823 1.438 2.591
H12 3.929 -1.299 -1.314
H13 3.194 -2.794 -0.758
H14 3.978 -1.733 0.460
H15 1.863 -0.647 -2.288
H16 1.172 -2.136 -1.719
H17 -0.609 -0.420 -1.976
H18 0.421 0.031 0.816
H19 -2.112 0.819 -0.633
H20 -1.245 1.340 2.250

Forces:
C1 -0.942 -2.892 -4.437
O2 -1.651 1.749 1.530
C3 -0.097 0.098 -0.616
C4 0.327 0.521 -2.057
C5 -1.532 0.160 2.798
C6 2.791 -0.539 -0.091
C7 0.903 -0.417 -1.106
C8 3.656 0.339 3.201
F9 -0.639 -0.009 -0.601
F10 -2.497 0.464 -3.033
F11 -1.475 -0.475 1.279
H12 0.480 0.097 0.736
H13 0.861 1.007 0.713
H14 0.979 0.352 1.639
H15 -0.118 -0.011 0.561
H16 0.137 -0.856 -0.151
H17 0.203 -0.316 0.210
H18 0.357 0.392 0.184
H19 -1.582 0.252 -0.966
H20 -0.160 0.082 0.209

# CC#CC/N=C(/CCl)OC

Energy above the relaxed shape: 2.871 eV

Positions:
C1 2.271 2.789 0.926
C2 1.958 1.536 0.163
C3 1.753 0.626 -0.398
C4 1.330 -0.562 -1.240
N5 -0.067 -0.618 -1.618
C6 -0.845 -0.859 -0.804
C7 -2.425 -0.698 -1.097
Cl8 -3.138 -2.374 -1.094
O9 -0.492 -1.261 0.507
C10 -1.511 -1.166 1.580
H11 3.347 3.027 0.482
H12 2.424 2.590 1.931
H13 1.574 3.535 0.809
H14 1.656 -1.457 -0.621
H15 2.010 -0.666 -2.173
H16 -2.991 -0.202 -0.444
H17 -2.379 -0.348 -2.140
H18 -2.342 -1.775 1.357
H19 -0.957 -1.658 2.395
H20 -1.677 -0.191 1.624

Forces:
C1 3.866 -2.445 -3.096
C2 2.905 14.681 9.403
C3 -4.308 -14.665 -9.956
C4 3.180 -1.076 0.086
N5 6.899 2.677 -6.709
C6 -8.790 -1.874 8.890
C7 4.454 -3.478 -3.204
Cl8 0.059 0.393 -0.182
O9 -0.891 0.103 -0.973
C10 3.385 -4.120 -1.307
H11 -2.299 0.340 1.042
H12 0.158 -0.454 1.922
H13 -1.330 1.709 -0.573
H14 -0.732 0.749 -0.660
H15 -1.332 0.602 1.392
H16 -1.786 2.347 2.413
H17 -0.674 0.037 0.640
H18 -1.104 -0.418 -0.350
H19 -0.508 0.847 0.052
H20 -1.153 4.046 1.171